# Enthalpies of isomers (calculated, gas phase, 298.15 K, ±1 kJ/mol)

## C8H14S2

isomer                 relative enthalpy (kJ/mol)
C=C[C@@H](CC)S/C=C\SC  0
C=C[C@@H](CC)S/C=C/SC  1

## CH7BO3Si

isomer         relative enthalpy (kJ/mol)
O[SiH2]CB(O)O  0
OB(O)OC[SiH3]  105
OB(O)CO[SiH3]  111
CO[SiH2]B(O)O  145
OC[SiH2]B(O)O  239